Conformers, calculated (gas phase, atoms numbered as in the SMILES, hydrogens last, from a machine-learned potential, ±0.004 eV)

**N[C@H](F)C(=O)NCc1ccccc1**

conformer: shape, ΔE (eV)
- 1: H14-N1-C2-F3 -63°; N1-C2-C4-O5 -73°; C2-C4-N6-C7 -177°; C4-N6-C7-C8 94°; N6-C7-C8-C9 108°, 0.000
- 2: H14-N1-C2-F3 138°; N1-C2-C4-O5 -41°; C2-C4-N6-C7 177°; C4-N6-C7-C8 -96°; N6-C7-C8-C9 -110°, 0.002
- 3: H14-N1-C2-F3 74°; N1-C2-C4-O5 27°; C2-C4-N6-C7 -173°; C4-N6-C7-C8 -173°; N6-C7-C8-C9 87°, 0.029
- 4: H14-N1-C2-F3 62°; N1-C2-C4-O5 -81°; C2-C4-N6-C7 178°; C4-N6-C7-C8 167°; N6-C7-C8-C9 -82°, 0.032
- 5: H14-N1-C2-F3 -66°; N1-C2-C4-O5 159°; C2-C4-N6-C7 -171°; C4-N6-C7-C8 90°; N6-C7-C8-C9 -75°, 0.036

**Cc1ncccc1COC(=O)C1CCCCCC1**

- 1: C6-C7-C8-O9 107°; C7-C8-O9-C10 -77°; C8-O9-C10-O11 -7°; O9-C10-C12-C13 154°, 0.000
- 2: C6-C7-C8-O9 -105°; C7-C8-O9-C10 82°; C8-O9-C10-O11 2°; O9-C10-C12-C13 -82°, 0.020
- 3: C6-C7-C8-O9 -111°; C7-C8-O9-C10 -176°; C8-O9-C10-O11 -2°; O9-C10-C12-C13 176°, 0.021
- 4: C6-C7-C8-O9 113°; C7-C8-O9-C10 176°; C8-O9-C10-O11 3°; O9-C10-C12-C13 -153°, 0.042
- 5: C6-C7-C8-O9 -105°; C7-C8-O9-C10 180°; C8-O9-C10-O11 2°; O9-C10-C12-C13 79°, 0.051